Computed reaction enthalpies from bond strengths (isolated molecules, 298.15 K, bond dissociation enthalpies in kcal/mol, ±0.5 kcal/mol)

OC(F)Cl + OO → OOC(F)Cl + O: ΔH -2.7 kcal/mol
  broken: O-H in OC(F)Cl 111.1, O-O in OO 50.1
  formed: O-O in OOC(F)Cl 45.3, H-O in O 118.6

CC(=O)C=CP(C)(C)=O + O → CO + CP(C)(=O)C=CC=O: ΔH 21.9 kcal/mol
  broken: C-C in CC(=O)C=CP(C)(C)=O 80.8, O-H in O 118.6
  formed: C-O in CO 91.8, C-H in CP(C)(=O)C=CC=O 85.7

O=C(NCO)NCCl + BrBr → Br + O=C(NCO)NC(Cl)Br: ΔH -6.0 kcal/mol
  broken: H-C in O=C(NCO)NCCl 95.9, Br-Br in BrBr 46.0
  formed: H-Br in Br 87.2, C-Br in O=C(NCO)NC(Cl)Br 60.7

CC(CC(=O)O)C1CC1 + CCl → COC(=O)CC(C)C1CC1 + Cl: ΔH 2.6 kcal/mol
  broken: O-H in CC(CC(=O)O)C1CC1 109.2, C-Cl in CCl 83.6
  formed: O-C in COC(=O)CC(C)C1CC1 87.2, H-Cl in Cl 103.0

C=CC=CC1CO1 + OO → OC=CC=CC1CO1 + O: ΔH -66.7 kcal/mol
  broken: C-H in C=CC=CC1CO1 112.6, O-O in OO 50.1
  formed: C-O in OC=CC=CC1CO1 110.8, H-O in O 118.6